Calculated proton affinities (isolated molecules, 298.15 K, from a machine-learned potential, ±0.02 eV)

C=CC(N)CC1CCC1

ion formed: atom; proton affinity (eV)
C=CC([NH3+])CC1CCC1: N; 9.668

C=CCN(C)C(=O)C[N+](=O)[O-]

C=CCN(C)C(=[OH+])C[N+](=O)[O-]: O; 9.185